**Bonds broken and formed, computed (isolated molecules, 298.15 K, bond dissociation enthalpies in kcal/mol, ±0.4 kcal/mol)**

NCCOC(F)(F)F + hydrogen peroxide, OO -> NCCOO + OC(F)(F)F; broken O-C in NCCOC(F)(F)F 105.3, O-O in hydrogen peroxide, OO 50.1; formed O-O in NCCOO 45.4, C-O in OC(F)(F)F 114.6; ΔH 155.4 - 160.0 = -4.6 kcal/mol

Nc1nnon1 + hydrogen, [H][H] -> ammonia, N + c1nnon1; broken N-C in Nc1nnon1 118.0, H-H in hydrogen, [H][H] 104.1; formed N-H in ammonia, N 107.2, C-H in c1nnon1 123.1; ΔH 222.1 - 230.3 = -8.2 kcal/mol

NC(=O)c1nnns1 + hydrogen, [H][H] -> O=Cc1nnns1 + ammonia, N; broken C-N in NC(=O)c1nnns1 106.1, H-H in hydrogen, [H][H] 104.1; formed C-H in O=Cc1nnns1 93.8, N-H in ammonia, N 107.2; ΔH 210.2 - 201.0 = 9.2 kcal/mol

OCOCBr + methane, C -> CCOCBr + water, O; broken C-O in OCOCBr 99.1, C-H in methane, C 104.7; formed C-C in CCOCBr 89.6, O-H in water, O 118.6; ΔH 203.8 - 208.2 = -4.4 kcal/mol